Conformers of Cc1ccc(/N=C/C=C\c2ccncc2)cc1 (calculated, isolated molecules, atoms numbered as in the SMILES, hydrogens last, ±0.1 kcal/mol)

conformer: shape, ΔE (kcal/mol)
1: C4-C5-N6-C7 39°; N6-C7-C8-C9 -177°; C8-C9-C10-C11 -137°, 0.00
2: C4-C5-N6-C7 38°; N6-C7-C8-C9 175°; C8-C9-C10-C11 -43°, 0.03
3: C4-C5-N6-C7 143°; N6-C7-C8-C9 -175°; C8-C9-C10-C11 42°, 0.05
4: C4-C5-N6-C7 92°; N6-C7-C8-C9 179°; C8-C9-C10-C11 88°, 3.38